## Conformers of C[C@@H]1NCC[C@H]1C=O, computed (isolated molecules, atoms numbered as in the SMILES, hydrogens last, ±0.4 kJ/mol)

conformer: shape | relative energy (kJ/mol)
1: C5-C6-C7-O8 -1° | 0.00
2: C5-C6-C7-O8 -122° | 3.37
3: C5-C6-C7-O8 127° | 7.34